Bond lengths and angles, computed (isolated molecules, atoms numbered as in the SMILES, hydrogens last)

**O=N[C@@H](Cl)CCl**

bond    length (Å)
O1=N2   1.201
N2-C3   1.506
C3-Cl4  1.768
C3-C5   1.507
C5-Cl6  1.779
C3-H7   1.087
C5-H8   1.084
C5-H9   1.086

angle      value (degrees)
O1-N2-C3   112.3
N2-C3-Cl4  105.0
N2-C3-C5   108.8
Cl4-C3-C5  109.3
C3-C5-Cl6  109.3

**O=N[C@@H](Cl)CS**

bond    length (Å)
O1=N2   1.195
N2-C3   1.500
C3-Cl4  1.762
C3-C5   1.518
C5-S6   1.807
C3-H7   1.091
C5-H8   1.086
C5-H9   1.089
S6-H10  1.337

angle      value (degrees)
O1-N2-C3   115.9
N2-C3-Cl4  114.1
N2-C3-C5   107.8
Cl4-C3-C5  112.9
C3-C5-S6   114.3

**O=N[C@@H](F)CCc1ccccc1**

bond     length (Å)
O1=N2    1.203
N2-C3    1.486
C3-F4    1.364
C3-C5    1.512
C5-C6    1.531
C6-C7    1.505
C7:C8    1.394
C8:C9    1.392
C9:C10   1.390
C10:C11  1.392
C11:C12  1.390
C12:C7   1.396
C3-H13   1.093
C5-H14   1.092
C5-H15   1.090
C6-H16   1.091
C6-H17   1.089
C8-H18   1.083
C9-H19   1.081
C10-H20  1.081
C11-H21  1.081
C12-H22  1.083

angle        value (degrees)
O1-N2-C3     114.0
N2-C3-F4     112.0
N2-C3-C5     107.7
F4-C3-C5     110.7
C3-C5-C6     112.1
C5-C6-C7     112.4
C6-C7-C8     120.8
C6-C7-C12    120.5
C8-C7-C12    118.6
C7-C8-C9     120.8
C8-C9-C10    120.1
C9-C10-C11   119.6
C10-C11-C12  120.1
C11-C12-C7   120.8

**O=N[C@@H](F)C[SiH3]**

bond     length (Å)
O1=N2    1.201
N2-C3    1.490
C3-F4    1.362
C3-C5    1.510
C5-Si6   1.886
C3-H7    1.093
C5-H8    1.092
C5-H9    1.090
Si6-H10  1.471
Si6-H11  1.475
Si6-H12  1.476

angle      value (degrees)
O1-N2-C3   114.3
N2-C3-F4   111.8
N2-C3-C5   107.8
F4-C3-C5   111.6
C3-C5-Si6  114.9

**O=N[C@@H](F)Cc1ccc([N+](=O)[O-])cc1**

bond     length (Å)
O1=N2    1.201
N2-C3    1.493
C3-F4    1.359
C3-C5    1.518
C5-C6    1.503
C6:C7    1.396
C7:C8    1.387
C8:C9    1.386
C9-N10   1.469
N10=O11  1.222
N10-O12  1.222
C9:C13   1.385
C13:C14  1.389
C14:C6   1.394
C3-H15   1.092
C5-H16   1.091
C5-H17   1.089
C7-H18   1.081
C8-H19   1.078
C13-H20  1.078
C14-H21  1.082

angle       value (degrees)
O1-N2-C3    113.7
N2-C3-F4    111.9
N2-C3-C5    107.2
F4-C3-C5    110.8
C3-C5-C6    112.1
C5-C6-C7    120.4
C5-C6-C14   120.4
C7-C6-C14   119.2
C6-C7-C8    120.7
C7-C8-C9    118.5
C8-C9-N10   118.9
C8-C9-C13   122.3
N10-C9-C13  118.8
C9-N10-O11  117.5

**O=N[C@@H](O)CC(F)F**

bond    length (Å)
O1=N2   1.205
N2-C3   1.497
C3-O4   1.383
C3-C5   1.517
C5-C6   1.505
C6-F7   1.361
C6-F8   1.357
C3-H9   1.097
O4-H10  0.970
C5-H11  1.089
C5-H12  1.090
C6-H13  1.087

angle     value (degrees)
O1-N2-C3  112.5
N2-C3-O4  113.2
N2-C3-C5  106.9
O4-C3-C5  111.4
C3-C5-C6  110.7
C5-C6-F7  109.7
C5-C6-F8  109.4
F7-C6-F8  107.1